# Bonds broken and formed (computed, gas phase, 298.15 K, bond dissociation enthalpies in kcal/mol, from a machine-learned potential, ±0.6 kcal/mol)

COC(=O)C(N)C(=O)NCC(F)(F)F + C -> CNCC(F)(F)F + COC(=O)C(N)C=O
Broken: N-C in COC(=O)C(N)C(=O)NCC(F)(F)F 100.3, C-H in C 104.7
Formed: N-C in CNCC(F)(F)F 83.0, C-H in COC(=O)C(N)C=O 90.5
ΔH = 205.0 - 173.5 = 31.5 kcal/mol

COc1ccnc(NO)n1 + O -> COc1ccnc(O)n1 + NO
Broken: C-N in COc1ccnc(NO)n1 88.7, O-H in O 118.6
Formed: C-O in COc1ccnc(O)n1 118.3, N-H in NO 84.8
ΔH = 207.3 - 203.1 = 4.2 kcal/mol